Geometry (computed, gas phase, Å, at the energy minimum):

**NC(=O)/N=C\C=C/CO, C5H8N2O2**

Rotational constants (GHz): 2.628, 1.302, 1.135

17
C5H8N2O2
C 0.0317 -0.7618 1.5414
H 1.6593 -1.6210 0.5740
H -1.7734 0.4816 -0.0873
C 0.3591 1.0824 -1.2727
H -1.9044 -0.8389 2.3682
H 1.7027 2.5725 -1.5053
O -2.0943 -0.2624 0.4452
H 2.0975 1.1119 -2.3366
C -1.3643 -0.2283 1.6415
H -1.3183 0.7855 2.0547
H 0.5592 -0.8343 2.4870
C 0.6717 -1.1883 0.4509
C 0.1933 -1.2039 -0.9506
N 1.5610 1.5880 -1.6367
N 0.1255 -0.2174 -1.7545
O -0.4730 1.7131 -0.6425
H -0.0332 -2.1787 -1.3766

**NC(=O)/N=C\C=C\CO, C5H8N2O2**

Rotational constants (GHz): 3.379, 0.768, 0.677

17
C5H8N2O2
H -0.5503 3.2673 -1.4014
C -0.1402 -1.8740 1.5402
N 1.1079 -1.2036 1.5189
N -0.0049 -3.1941 1.2435
H 0.9116 -3.5987 1.2664
H -2.1229 1.6047 -0.9798
C 1.2274 -0.1616 0.7879
C 0.5112 1.5389 -0.7841
O -1.1957 -1.3474 1.8230
H -0.7029 -0.0987 -0.2483
H -0.7976 -3.7830 1.4191
C 0.2437 0.4065 -0.1243
C -0.4381 2.2235 -1.7148
H -0.0100 2.2430 -2.7178
O -1.6895 1.5882 -1.8361
H 1.4688 2.0300 -0.6370
H 2.1816 0.3592 0.8446